**Electron affinities of radicals (computed, isolated molecules, 298.15 K, ±0.5 kcal/mol)**

radical	anion	electron affinity (kcal/mol)
[O]C(=O)C1CC1C(F)F	O=C([O-])C1CC1C(F)F	87.2
O=C(O)[C]1CC1C(F)F	O=C(O)[C-]1CC1C(F)F	53.0